**Acidities (calculated, gas phase, 298.15 K, ±0.5 kcal/mol)**

NCCc1cncs1:

ion formed: atom; deprotonation enthalpy (kcal/mol)
[NH-]CCc1cncs1: N; 382.4

NCCc1nnns1:

[NH-]CCc1nnns1: N; 363.8

NCN1CCNC1F:

[NH-]CN1CCNC1F: N; 387.7

NCNC1(F)CCNC1:

NCNC1(F)CC[N-]C1: N; 384.2
[NH-]CNC1(F)CCNC1: N; 385.8

NCNc1ccccn1:

NC[N-]c1ccccn1: N; 358.4
[NH-]CNc1ccccn1: N; 383.1

NCNc1ccnnn1:

NC[N-]c1ccnnn1: N; 343.4

NCNc1nc(F)no1:

NC[N-]c1nc(F)no1: N; 337.4

NCS(=O)(=O)C1(F)CN1:

NCS(=O)(=O)C1(F)C[N-]1: N; 346.6
N[CH-]S(=O)(=O)C1(F)CN1: C; 359.6